A distorted molecule, calculated positions (Å), displacements from the relaxed shape (Å), forces (kcal/mol/Å, ±0.2) and work on the way back, half of force times distance (kcal/mol). Atoms in the order of the SMILES, hydrogens last

C#CCC/N=C(/Cc1ccc(N)cc1)OC:

| atom | x (Å) | y (Å) | z (Å) | dx (Å) | dy (Å) | dz (Å) | Fx (kcal/mol/Å) | Fy (kcal/mol/Å) | Fz (kcal/mol/Å) | work (kcal/mol) |
| --- | --- | --- | --- | --- | --- | --- | --- | --- | --- | --- |
| C1 | -0.965 | -4.972 | -3.838 | -0.048 | -0.001 | -0.015 | -86.5 | -115.1 | -49.3 | -2.5 |
| C2 | -0.263 | -4.131 | -3.485 | -0.016 | -0.077 | -0.065 | 112.5 | 155.6 | 81.2 | 9.5 |
| C3 | 0.545 | -2.950 | -2.878 | -0.003 | -0.003 | 0.015 | -54.0 | 18.7 | -42.7 | 0.3 |
| C4 | 0.208 | -2.579 | -1.410 | 0.029 | 0.037 | 0.041 | -22.7 | 6.3 | -42.5 | 1.1 |
| N5 | 1.027 | -1.472 | -0.959 | 0.030 | 0.028 | 0.042 | -24.5 | -15.9 | -13.2 | 0.9 |
| C6 | 0.716 | -1.067 | 0.205 | -0.091 | 0.019 | 0.023 | 105.7 | 33.2 | -21.7 | 4.7 |
| C7 | 1.621 | 0.034 | 0.712 | 0.048 | -0.064 | 0.009 | -61.2 | 46.0 | -41.1 | 3.1 |
| C8 | 0.690 | 1.308 | 0.795 | -0.038 | -0.042 | 0.015 | 28.6 | 17.0 | 8.2 | 0.8 |
| C9 | 0.822 | 2.175 | 1.917 | 0.001 | -0.040 | 0.050 | -96.5 | 18.3 | -124.4 | 3.5 |
| C10 | 0.029 | 3.321 | 1.870 | -0.039 | -0.060 | -0.060 | 44.3 | 39.4 | 120.6 | 5.7 |
| C11 | -0.814 | 3.700 | 0.868 | -0.006 | -0.011 | -0.028 | -38.1 | 71.4 | 43.1 | 0.9 |
| N12 | -1.546 | 4.907 | 0.925 | -0.020 | -0.002 | 0.000 | 3.4 | -19.7 | -40.6 | 0.0 |
| C13 | -0.972 | 2.906 | -0.169 | -0.066 | 0.057 | 0.029 | 43.4 | -90.2 | -53.0 | 4.8 |
| C14 | -0.158 | 1.758 | -0.235 | -0.010 | 0.071 | 0.017 | 0.8 | -64.6 | -41.6 | 2.7 |
| O15 | -0.138 | -1.620 | 0.986 | -0.005 | 0.056 | 0.018 | -51.6 | -44.6 | 22.3 | 0.9 |
| C16 | -0.257 | -1.293 | 2.350 | -0.002 | -0.011 | 0.020 | 4.6 | 36.1 | 31.5 | -0.1 |
| H17 | -1.529 | -5.804 | -4.185 | -0.029 | -0.025 | 0.004 | -1.0 | 2.9 | 0.1 | 0.0 |
| H18 | 1.570 | -3.149 | -2.944 | -0.037 | 0.048 | -0.002 | 34.9 | -11.2 | -3.4 | 0.9 |
| H19 | 0.383 | -2.018 | -3.594 | -0.021 | 0.042 | -0.083 | 3.8 | -41.3 | 36.4 | 2.4 |
| H20 | 0.301 | -3.426 | -0.780 | -0.033 | 0.066 | 0.037 | 8.3 | -22.6 | 14.2 | 0.6 |
| H21 | -0.858 | -2.330 | -1.375 | 0.026 | 0.039 | 0.012 | 0.3 | 2.5 | 0.9 | -0.1 |
| H22 | 2.438 | 0.217 | -0.004 | 0.038 | -0.023 | -0.014 | -10.0 | -7.6 | 9.5 | 0.2 |
| H23 | 1.959 | -0.146 | 1.680 | -0.037 | -0.030 | -0.005 | 19.0 | -8.3 | 36.3 | 0.3 |
| H24 | 1.482 | 2.023 | 2.623 | -0.010 | 0.047 | -0.060 | 69.1 | -19.2 | 84.1 | 3.3 |
| H25 | 0.124 | 4.025 | 2.884 | -0.038 | -0.015 | 0.100 | -8.8 | -36.7 | -66.6 | 2.9 |
| H26 | -2.397 | 4.891 | 0.365 | -0.028 | -0.007 | -0.011 | 11.2 | 1.5 | 10.2 | 0.2 |
| H27 | -1.663 | 5.316 | 1.801 | 0.036 | 0.050 | -0.048 | -4.8 | 12.4 | 33.9 | 0.6 |
| H28 | -1.555 | 3.030 | -1.029 | 0.020 | -0.064 | -0.017 | -24.0 | 19.0 | -18.0 | 0.7 |
| H29 | -0.227 | 1.052 | -1.202 | 0.007 | 0.020 | -0.093 | 1.9 | 39.5 | 51.7 | 2.0 |
| H30 | -1.124 | -1.882 | 2.741 | -0.036 | -0.027 | 0.016 | 22.7 | 12.3 | -7.8 | 0.6 |
| H31 | 0.706 | -1.496 | 2.961 | 0.060 | 0.032 | 0.069 | -36.1 | 2.0 | -25.0 | 1.9 |
| H32 | -0.483 | -0.170 | 2.410 | -0.014 | 0.049 | -0.010 | 5.1 | -37.2 | 6.7 | 1.0 |

Sum of the work: 53.9 kcal/mol. Energy above the relaxed shape: 55.3 kcal/mol